Conformers, calculated (isolated molecules, atoms numbered as in the SMILES, hydrogens last, ±0.1 kcal/mol):

CC(C)c1nc(O)co1:

conformer: shape | energy above the lowest (kcal/mol)
- 1: C1-C2-C4-N5 118°; N5-C6-O7-H17 0° | 0.00
- 2: C1-C2-C4-N5 63°; N5-C6-O7-H17 0° | 0.20
- 3: C1-C2-C4-N5 117°; N5-C6-O7-H17 179° | 2.96

NCc1cscc1C(N)=O:

- 1: H11-N1-C2-C3 57°; N1-C2-C3-C4 -112°; C6-C7-C8-N9 162°; C7-C8-N9-H17 -17°; hydrogen bond N9-H···N1 1.96 Å | 0.00
- 2: H11-N1-C2-C3 -53°; N1-C2-C3-C4 103°; C6-C7-C8-N9 25°; C7-C8-N9-H17 174°; hydrogen bond N1-H···O10 2.21 Å | 2.28
- 3: H11-N1-C2-C3 72°; N1-C2-C3-C4 101°; C6-C7-C8-N9 26°; C7-C8-N9-H17 22°; hydrogen bond N1-H···O10 2.20 Å | 3.16
- 4: H11-N1-C2-C3 74°; N1-C2-C3-C4 2°; C6-C7-C8-N9 19°; C7-C8-N9-H17 172° | 3.90

CN(c1nnon1)[C@@H](CCl)C(F)(F)F:

- 1: C1-N2-C3-N4 -177°; C1-N2-C8-C9 -57°; N2-C8-C9-Cl10 -58°; N2-C8-C11-F12 52° | 0.00
- 2: C1-N2-C3-N4 11°; C1-N2-C8-C9 -58°; N2-C8-C9-Cl10 -58°; N2-C8-C11-F12 50° | 0.75
- 3: C1-N2-C3-N4 -179°; C1-N2-C8-C9 123°; N2-C8-C9-Cl10 -56°; N2-C8-C11-F12 175° | 1.57
- 4: C1-N2-C3-N4 -177°; C1-N2-C8-C9 145°; N2-C8-C9-Cl10 -58°; N2-C8-C11-F12 172° | 1.57
- 5: C1-N2-C3-N4 -175°; C1-N2-C8-C9 -65°; N2-C8-C9-Cl10 -161°; N2-C8-C11-F12 46° | 2.06